Computed positions (Å), relaxed molecules. Atoms in the order of the SMILES, hydrogens last

## C=CC/C=C/O[C@H](C=C)c1ccccc1

{"atoms": ["C", "C", "C", "C", "C", "O", "C", "C", "C", "C", "C", "C", "C", "C", "C", "H", "H", "H", "H", "H", "H", "H", "H", "H", "H", "H", "H", "H", "H", "H", "H"],
 "positions": [[-1.763, 3.223, -2.639], [-0.921, 2.192, -2.678], [0.526, 2.266, -2.288], [0.839, 1.346, -1.142], [1.732, 0.361, -1.26], [2.119, -0.546, -0.325], [1.526, -0.435, 0.969], [2.407, -1.244, 1.88], [1.98, -2.147, 2.761], [0.083, -0.873, 0.974], [-0.332, -1.943, 0.184], [-1.655, -2.366, 0.221], [-2.571, -1.731, 1.054], [-2.16, -0.666, 1.847], [-0.836, -0.238, 1.803], [-2.801, 3.116, -2.918], [-1.429, 4.205, -2.328], [-1.284, 1.215, -2.982], [1.153, 1.997, -3.142], [0.767, 3.299, -2.025], [0.275, 1.489, -0.231], [2.27, 0.195, -2.183], [1.579, 0.617, 1.278], [3.464, -1.031, 1.782], [0.93, -2.38, 2.872], [2.681, -2.671, 3.393], [0.383, -2.432, -0.462], [-1.973, -3.192, -0.4], [-3.6, -2.061, 1.081], [-2.867, -0.164, 2.492], [-0.517, 0.596, 2.414]]}

## CP(C)CC(=O)/C=C\C(=O)O

{"atoms": ["C", "P", "C", "C", "C", "O", "C", "C", "C", "O", "O", "H", "H", "H", "H", "H", "H", "H", "H", "H", "H", "H"],
 "positions": [[1.308, -0.904, 2.224], [1.366, 0.873, 1.789], [2.156, 0.751, 0.133], [-0.432, 1.181, 1.362], [-0.956, 0.267, 0.31], [-1.392, -0.84, 0.611], [-0.865, 0.75, -1.09], [-1.236, 0.149, -2.235], [-1.849, -1.186, -2.548], [-2.088, -1.438, -3.704], [-2.109, -2.042, -1.574], [2.334, -1.242, 2.375], [0.768, -1.034, 3.161], [0.839, -1.52, 1.458], [3.208, 0.519, 0.296], [2.108, 1.71, -0.382], [1.729, -0.023, -0.505], [-0.981, 1.014, 2.288], [-0.519, 2.227, 1.071], [-0.443, 1.742, -1.189], [-1.082, 0.705, -3.151], [-1.861, -1.664, -0.699]]}

## CC[C@H]1C(=O)NC(=O)[C@@H]1C(N)=O

{"atoms": ["C", "C", "C", "C", "O", "N", "C", "O", "C", "C", "N", "O", "H", "H", "H", "H", "H", "H", "H", "H", "H", "H"],
 "positions": [[1.525, -0.304, -2.07], [0.289, 0.55, -1.834], [0.042, 0.813, -0.351], [-1.127, 1.756, -0.146], [-1.323, 2.819, -0.673], [-1.983, 1.176, 0.788], [-1.592, -0.066, 1.22], [-2.181, -0.745, 2.03], [-0.309, -0.421, 0.479], [0.814, -0.885, 1.411], [0.442, -1.829, 2.306], [1.948, -0.468, 1.291], [1.685, -0.458, -3.136], [1.432, -1.284, -1.601], [2.409, 0.171, -1.65], [-0.595, 0.066, -2.261], [0.39, 1.513, -2.333], [0.929, 1.285, 0.077], [-2.826, 1.623, 1.11], [-0.553, -1.274, -0.161], [1.124, -2.097, 2.992], [-0.539, -1.944, 2.511]]}

## C=CCS/C=C/Cc1ccccc1

{"atoms": ["C", "C", "C", "S", "C", "C", "C", "C", "C", "C", "C", "C", "C", "H", "H", "H", "H", "H", "H", "H", "H", "H", "H", "H", "H", "H", "H"],
 "positions": [[0.997, 1.325, -2.316], [-0.085, 2.102, -2.369], [-0.441, 3.092, -1.313], [-1.944, 2.608, -0.405], [-1.353, 1.14, 0.343], [-1.821, 0.657, 1.496], [-1.381, -0.653, 2.097], [-0.251, -1.307, 1.351], [1.072, -0.977, 1.642], [2.12, -1.535, 0.917], [1.855, -2.431, -0.113], [0.539, -2.766, -0.412], [-0.504, -2.205, 0.318], [1.695, 1.392, -1.491], [1.209, 0.601, -3.09], [-0.784, 2.006, -3.191], [-0.69, 4.06, -1.745], [0.376, 3.228, -0.605], [-0.603, 0.602, -0.226], [-2.573, 1.213, 2.046], [-1.085, -0.48, 3.135], [-2.237, -1.332, 2.136], [1.281, -0.276, 2.44], [3.141, -1.273, 1.16], [2.668, -2.868, -0.675], [0.325, -3.463, -1.209], [-1.529, -2.463, 0.079]]}